Computed enthalpies of isomers of C9H17NO2S2 (isolated molecules, 298.15 K, ±0.2 kcal/mol):

{"isomer": "CO[C@H]1C[C@H](SC)C[C@H](NC(C)=O)S1", "enthalpy_above_the_lowest_of_these_kcal_per_mol": 0.0}
{"isomer": "CO[C@H]1C[C@H](SC)C[C@@H](NC(C)=O)S1", "enthalpy_above_the_lowest_of_these_kcal_per_mol": 0.8}
{"isomer": "CO[C@H]1C[C@@H](SC)C[C@H](NC(C)=O)S1", "enthalpy_above_the_lowest_of_these_kcal_per_mol": 2.7}
{"isomer": "CO[C@H]1C[C@@H](SC)C[C@@H](NC(C)=O)S1", "enthalpy_above_the_lowest_of_these_kcal_per_mol": 3.2}